**Computed conformers (gas phase, atoms numbered as in the SMILES, hydrogens last, ±0.1 kcal/mol)**

C[Si](C)(C)[C@H](O)CC#N

conformer,shape,ΔE (kcal/mol)
1,C1-Si2-C5-O6 61°; Si2-C5-O6-H20 174°; Si2-C5-C7-C8 177°,0.00
2,C1-Si2-C5-O6 -76°; Si2-C5-O6-H20 -55°; Si2-C5-C7-C8 61°,0.80
3,C1-Si2-C5-O6 -59°; Si2-C5-O6-H20 166°; Si2-C5-C7-C8 -71°,1.78
4,C1-Si2-C5-O6 56°; Si2-C5-O6-H20 -57°; Si2-C5-C7-C8 -177°,2.97

C[Si](C)(C)[C@H](O)CC(=O)O

conformer,shape,ΔE (kcal/mol)
1,C1-Si2-C5-O6 -59°; Si2-C5-O6-H21 173°; Si2-C5-C7-C8 180°; C5-C7-C8-O9 -5°; C7-C8-O10-H24 179°; hydrogen bond O6-H···O9 2.13 Å,0.00
2,C1-Si2-C5-O6 -60°; Si2-C5-O6-H21 -78°; Si2-C5-C7-C8 68°; C5-C7-C8-O9 28°; C7-C8-O10-H24 -177°; hydrogen bond O6-H···O9 2.05 Å,1.86
3,C1-Si2-C5-O6 66°; Si2-C5-O6-H21 -177°; Si2-C5-C7-C8 -167°; C5-C7-C8-O9 128°; C7-C8-O10-H24 179°,2.16
4,C1-Si2-C5-O6 -64°; Si2-C5-O6-H21 -79°; Si2-C5-C7-C8 55°; C5-C7-C8-O9 -114°; C7-C8-O10-H24 -177°,2.84

C[Si](C)(C)[C@H](O)CC(F)(F)F

conformer,shape,ΔE (kcal/mol)
1,C1-Si2-C5-O6 65°; Si2-C5-O6-H22 176°; Si2-C5-C7-C8 -166°; C5-C7-C8-F9 -55°,0.00
2,C1-Si2-C5-O6 175°; Si2-C5-O6-H22 -69°; Si2-C5-C7-C8 56°; C5-C7-C8-F9 169°,1.80
3,C1-Si2-C5-O6 -156°; Si2-C5-O6-H22 51°; Si2-C5-C7-C8 -68°; C5-C7-C8-F9 -51°,2.56
4,C1-Si2-C5-O6 178°; Si2-C5-O6-H22 -66°; Si2-C5-C7-C8 -175°; C5-C7-C8-F9 50°,2.87
5,C1-Si2-C5-O6 -69°; Si2-C5-O6-H22 166°; Si2-C5-C7-C8 57°; C5-C7-C8-F9 -67°,3.37

C[Si](C)(C)[C@H](O)CC(N)=O

conformer,shape,ΔE (kcal/mol)
1,C1-Si2-C5-O6 63°; Si2-C5-O6-H21 176°; Si2-C5-C7-C8 -179°; C5-C7-C8-N9 169°; C7-C8-N9-H24 174°; hydrogen bond O6-H···O10 2.02 Å,0.00
2,C1-Si2-C5-O6 179°; Si2-C5-O6-H21 -83°; Si2-C5-C7-C8 64°; C5-C7-C8-N9 -138°; C7-C8-N9-H24 -174°; hydrogen bond O6-H···O10 1.96 Å,1.17
3,C1-Si2-C5-O6 175°; Si2-C5-O6-H21 155°; Si2-C5-C7-C8 55°; C5-C7-C8-N9 62°; C7-C8-N9-H24 -22°; hydrogen bond N9-H···O6 2.12 Å,1.56
4,C1-Si2-C5-O6 -169°; Si2-C5-O6-H21 58°; Si2-C5-C7-C8 -167°; C5-C7-C8-N9 -43°; C7-C8-N9-H24 3°; hydrogen bond N9-H···O6 2.03 Å,1.96

C[Si](C)(C)[C@H](O)CC1CC1

conformer,shape,ΔE (kcal/mol)
1,C1-Si2-C5-O6 66°; Si2-C5-O6-H21 -172°; Si2-C5-C7-C8 -180°; C5-C7-C8-C9 -158°,0.00
2,C1-Si2-C5-O6 -52°; Si2-C5-O6-H21 60°; Si2-C5-C7-C8 -174°; C5-C7-C8-C9 154°,1.43
3,C1-Si2-C5-O6 46°; Si2-C5-O6-H21 -73°; Si2-C5-C7-C8 59°; C5-C7-C8-C9 82°,1.49
4,C1-Si2-C5-O6 -159°; Si2-C5-O6-H21 55°; Si2-C5-C7-C8 -62°; C5-C7-C8-C9 -147°,2.09
5,C1-Si2-C5-O6 -52°; Si2-C5-O6-H21 59°; Si2-C5-C7-C8 -172°; C5-C7-C8-C9 -85°,2.31

C[Si](C)(C)[C@H](O)CCC#N

conformer,shape,ΔE (kcal/mol)
1,C1-Si2-C5-O6 -174°; Si2-C5-O6-H21 67°; Si2-C5-C7-C8 -179°; C5-C7-C8-C9 62°,0.00
2,C1-Si2-C5-O6 -173°; Si2-C5-O6-H21 57°; Si2-C5-C7-C8 -180°; C5-C7-C8-C9 -180°,0.69
3,C1-Si2-C5-O6 -63°; Si2-C5-O6-H21 -52°; Si2-C5-C7-C8 -177°; C5-C7-C8-C9 66°,0.86
4,C1-Si2-C5-O6 176°; Si2-C5-O6-H21 -68°; Si2-C5-C7-C8 53°; C5-C7-C8-C9 55°,1.96
5,C1-Si2-C5-O6 -61°; Si2-C5-O6-H21 -68°; Si2-C5-C7-C8 170°; C5-C7-C8-C9 -81°,2.23